# Computed enthalpies of isomers (gas phase, 298.15 K)

## C16H27N5O3 (±0.3 kcal/mol)

isomer	enthalpy above the lowest of these (kcal/mol)
NN[C@H]1CCCC[C@H]1OC[C@@H]1CC[C@H](C(=O)Nc2ncon2)CC1	3.7
NN[C@H]1CCCC[C@@H]1OC[C@@H]1CC[C@@H](C(=O)Nc2ncon2)CC1	1.8
NN[C@H]1CCCC[C@H]1OC[C@@H]1CC[C@@H](C(=O)Nc2ncon2)CC1	0.0
NN[C@H]1CCCC[C@@H]1OC[C@@H]1CC[C@H](C(=O)Nc2ncon2)CC1	3.8

## C8H14O4 (±0.5 kcal/mol)

isomer	enthalpy above the lowest of these (kcal/mol)
CC(=O)OCC(=O)[C@H](O)C(C)C	10.8
CO[C@](O)(CC(=O)O)CC1CC1	24.6
CO[C@](O)(CC1CC1)OC(C)=O	25.8
CO[C@](O)(COC(C)=O)C1CC1	33.2
CC(=O)CCC(=O)[C@H](O)CCO	17.4
C=CCC[C@](O)(OC)OC(C)=O	20.3
COC(=O)C[C@](O)(OC)C1CC1	33.4
CC(C)CC(=O)[C@H](O)CC(=O)O	0.0

## C12H10FN5O3 (±0.9 kcal/mol)

isomer	enthalpy above the lowest of these (kcal/mol)
CNc1nncc(C(=O)Oc2cncnc2C(C)=O)c1F	8.1
O=Cc1ncccc1[C@H](F)[C@H](O)NC(=O)c1cnncn1	0.0

## C5H8OSSi (±0.4 kcal/mol)

isomer	enthalpy above the lowest of these (kcal/mol)
C#CCSC(=O)C[SiH3]	71.9
CO[SiH2]c1cccs1	12.1
COc1ccc([SiH3])s1	50.4
O[SiH2]Cc1cccs1	0.0
[SiH3]OCc1cccs1	22.7